## Calculated geometry (isolated molecules, Å, at the energy minimum)

17
C4H9FO2S
H 0.3143 1.1527 -0.9027
H -2.1934 1.6302 0.0103
H -1.8978 0.4384 1.3199
H 0.7140 -0.4270 -1.5975
F 0.4810 0.4564 1.5794
H -3.3329 0.2801 0.2594
H 2.9394 -0.3192 1.4055
C 0.2703 0.0765 -0.7374
C 0.9892 -0.3206 0.5321
O -1.8961 -0.1144 -2.1386
S -1.4343 -0.4369 -0.8204
H 2.9137 -0.7294 -0.3134
H 0.7604 -1.3574 0.7756
C -2.2936 0.5947 0.3225
H 2.6879 0.9514 0.1994
O -1.4987 -1.7885 -0.3435
C 2.4767 -0.0871 0.4494
SMILES: C[C@@H](F)CS(C)(=O)=O

20
C8H10O2
H 2.9707 -1.3964 -0.7838
H 0.0746 1.7223 -0.4819
H 2.0498 -2.0058 0.5840
C -1.0676 0.9617 -3.3833
C -1.5577 0.4069 0.0489
H 3.4284 -0.9127 0.8698
H -1.0050 -0.8317 3.2536
O 0.6461 -0.2420 -0.6996
C -1.2810 -0.8059 2.2096
H -0.8227 1.2199 1.9653
H -1.3597 1.0361 -4.4011
O 1.8330 1.0820 0.6926
C 1.6834 0.0332 0.1229
C 2.6022 -1.1468 0.2088
H -2.3216 1.1713 -0.1086
C -0.7251 0.8793 -2.2317
H -1.9589 -0.5432 -0.3044
C -1.1947 0.3157 1.4971
H -1.6368 -1.7254 1.7634
C -0.3574 0.7817 -0.8216
SMILES: C#C[C@@H](CC=C)OC(C)=O

14
C6H6BrF
Br -3.0334 -3.2194 1.5539
C -2.4098 -1.5849 0.8732
C -0.6434 -0.0884 0.1077
F 2.8751 2.8021 -1.3781
H -0.3843 -2.1234 0.8364
H 1.3899 -0.6083 0.0645
H -3.1927 -0.8635 0.6959
H 0.4336 2.2123 -0.8772
C 0.6559 0.1643 -0.1389
C 1.1404 1.4207 -0.6643
C 2.4353 1.6344 -0.8931
H -1.3826 0.6794 -0.0930
H 3.2318 0.9253 -0.7213
C -1.1157 -1.3505 0.6343
SMILES: F/C=C/C=C/C=C/Br

14
C6H6BrF
H -1.4185 -0.9359 0.0599
H 1.7917 1.1267 0.0026
H -1.7863 -2.8267 1.4720
C -0.0839 1.1780 -1.0604
Br 0.3658 -2.9853 2.7433
H 1.3844 -0.7427 1.3954
C 0.6052 -0.4376 0.7106
C 0.8341 0.6279 -0.0858
H -1.0602 0.7392 -1.2100
C -0.8581 -2.2807 1.4998
C 0.2480 2.2362 -1.7987
F -0.5965 2.7486 -2.7015
C -0.6123 -1.2169 0.7260
H 1.1865 2.7692 -1.7532
SMILES: F/C=C/C=C\C=C/Br

14
C6H6BrF
H 0.8310 1.0993 -0.9603
Br 0.3512 3.7965 -2.0389
H 0.3579 -3.1968 1.3756
H -1.8842 0.8633 0.5528
C 0.7235 -1.3726 0.2987
H -1.5789 2.9830 -0.6505
H 1.4584 -0.8774 -0.3204
C 1.0007 -2.5948 0.7499
H -1.2091 -1.2871 1.2533
F 2.1538 -3.2048 0.4517
C -0.1455 1.4038 -0.6088
C -0.6157 2.6052 -0.9583
C -0.5279 -0.7232 0.6276
C -0.9152 0.5053 0.2276
SMILES: F/C=C/C=C\C=C\Br

24
C7H11N5O
H 1.8607 2.2178 -0.9126
C 0.9246 1.6801 -0.8755
H -2.3067 1.9919 -1.8751
O -1.6590 -0.0745 2.1922
H 3.6476 0.7455 -0.0632
N 0.1899 -2.5647 -0.4389
H -0.1383 3.1865 -1.9617
H -1.7430 -3.0283 0.9197
H 1.6559 -0.7279 1.1689
N -2.1472 -1.3812 1.9888
C -1.4983 0.3157 -0.8025
C -1.4743 -1.9967 1.0915
C -0.3718 -0.2391 -0.2190
H 2.7519 1.5501 1.0464
H -2.4351 -0.2229 -0.7492
C -0.2107 2.2271 -1.4693
H 1.1958 -2.4501 -0.3906
N 1.9506 -0.1649 0.3833
H -2.2192 0.2329 2.9072
N 3.0595 0.6283 0.7500
N -0.3837 -1.5386 0.3701
H -0.0759 -2.3941 -1.4046
C -1.4255 1.5586 -1.4257
C 0.8523 0.4486 -0.2300
SMILES: NNc1ccccc1N(N)/C=N\O